Proton affinities of C=CCC=Cc1cccc(S(C)(=O)=O)c1, computed (gas phase, 298.15 K, from a machine-learned potential, ±0.6 kcal/mol):

ion formed	atom	proton affinity (kcal/mol)
C=CCC=Cc1cccc(S(C)(=O)=[OH+])c1	O	199.9